## Computed conformers of COc1cccc(/C=C/CN)c1 (gas phase, atoms numbered as in the SMILES, hydrogens last, ±0.004 eV)

conformer: shape | relative energy (eV)
1: C1-O2-C3-C4 -180°; C6-C7-C8-C9 -179°; C8-C9-C10-N11 124°; C9-C10-N11-H23 -66° | 0.000
2: C1-O2-C3-C4 -1°; C6-C7-C8-C9 4°; C8-C9-C10-N11 123°; C9-C10-N11-H23 176° | 0.009
3: C1-O2-C3-C4 2°; C6-C7-C8-C9 -7°; C8-C9-C10-N11 124°; C9-C10-N11-H23 178° | 0.009
4: C1-O2-C3-C4 -179°; C6-C7-C8-C9 -164°; C8-C9-C10-N11 119°; C9-C10-N11-H23 -52° | 0.012
5: C1-O2-C3-C4 0°; C6-C7-C8-C9 170°; C8-C9-C10-N11 124°; C9-C10-N11-H23 177° | 0.015